Calculated reaction enthalpies from bond strengths (gas phase, 298.15 K, bond dissociation enthalpies in kJ/mol, from a machine-learned potential, ±2 kJ/mol)

CCC(=O)NCC1CC1 + ClCl → CCC(=O)NC(Cl)C1CC1 + Cl: ΔH -133.3 kJ/mol
  broken: C-H in CCC(=O)NCC1CC1 386.0, Cl-Cl in ClCl 242.0
  formed: C-Cl in CCC(=O)NC(Cl)C1CC1 330.2, H-Cl in Cl 431.1